# Tautomers, computed (gas phase, 298.15 K, ±2 kJ/mol)

| tautomer A | tautomer B | ΔH (A to B) (kJ/mol) | ΔG (A to B) (kJ/mol) |
| --- | --- | --- | --- |
| Oc1ccc(F)nc1 | O=C1C=CC(F)=NC1 | 64.2 | 61.1 |
| ON=Cc1ncco1 | O=NCc1ncco1 | 68.0 | 63.5 |
| ON=Cc1ncco1 | O=NC=C1NC=CO1 | 95.7 | 93.8 |
| ON=Cc1ncco1 | ON=C=C1NC=CO1 | 196.2 | 189.1 |
| C=C(CC(C)=O)C1CO1 | CC(=O)C=C(C)C1CO1 | -13.7 | -12.7 |
| C=C(CC(C)=O)C1CO1 | C=C(O)CC(=C)C1CO1 | 47.4 | 52.4 |
| C=C(CC(C)=O)C1CO1 | C=C(O)C=C(C)C1CO1 | 35.9 | 40.9 |
| C=C(CC(C)=O)C1CO1 | C=C(C=C(C)O)C1CO1 | 24.6 | 28.8 |
| C#CCNC(=O)CN(C)C | C#CCNC(O)=CN(C)C | 92.7 | 92.3 |
| C#CCNC(=O)CN(C)C | C#CCN=C(O)CN(C)C | 54.6 | 55.4 |
| CN(C)c1nc2ccc(N)cc2[nH]1 | CN(C)c1nc2cc(N)ccc2[nH]1 | -0.7 | -1.2 |
| CC(=O)OCC(N)CN(C)C | C=C(O)OCC(N)CN(C)C | 100.8 | 109.2 |
| CC(=O)Oc1cccc(C(=O)NCCO)c1 | C=C(O)Oc1cccc(C(=O)NCCO)c1 | 104.2 | 106.2 |
| CC(=O)Oc1cccc(C(=O)NCCO)c1 | CC(=O)Oc1cccc(C(O)=NCCO)c1 | 51.9 | 52.4 |
| CC(=O)Oc1cccc(C(=O)NCCO)c1 | C=C(O)Oc1cccc(C(O)=NCCO)c1 | 153.2 | 156.4 |
| C#Cc1coc(C(N)=O)n1 | C#Cc1coc(C(=N)O)n1 | 53.4 | 56.1 |
| CC(=O)NCn1ccc(B(O)O)c1 | C=C(O)NCn1ccc(B(O)O)c1 | 117.8 | 120.9 |
| CC(=O)NCn1ccc(B(O)O)c1 | CC(O)=NCn1ccc(B(O)O)c1 | 61.4 | 64.9 |
| CC(=O)OOC(=O)CC(=O)O | C=C(O)OOC(=O)CC(=O)O | 98.1 | 100.3 |
| CC(=O)OOC(=O)CC(=O)O | CC(=O)OOC(=O)C=C(O)O | 29.9 | 32.5 |
| CC(=O)OOC(=O)CC(=O)O | C=C(O)OOC(O)=CC(=O)O | 133.6 | 139.9 |
| CC(=O)OOC(=O)CC(=O)O | C=C(O)OOC(=O)C=C(O)O | 125.1 | 132.2 |